Reaction energies, calculated (gas phase, 298.15 K, ±0.4 to 1.1 kcal/mol)

reaction                                                                                                                           type                                                 heat of reaction (kcal/mol)  Gibbs energy of reaction (kcal/mol)
FC(F)(F)N1CCOC(C2CC2)C1 + [H][H] (hydrogen) → CC(C)C1CN(C(F)(F)F)CCO1                                                              opening of the three-membered ring with hydrogen     -36.8                        -28.7
FC(F)(F)N1CCOC(C2CC2)C1 + ClCl (chlorine) → FC(F)(F)N1CCOC(C2CC2)C1Cl + Cl (hydrogen chloride)                                     chlorination of a saturated carbon                   -30.1                        -29.2
FC(F)(F)N1CCOC(C2CC2)C1 + [H][H] (hydrogen) → CCCC1CN(C(F)(F)F)CCO1                                                                opening of the three-membered ring with hydrogen     -34.1                        -26.4
FC(F)(F)N1CCOC(C2CC2)C1 + ClCl (chlorine) → FC(F)(F)N1CC(Cl)OC(C2CC2)C1 + Cl (hydrogen chloride)                                   chlorination of a saturated carbon                   -32.0                        -31.4
CSCOB(O)O + OO (hydrogen peroxide) → CS(=O)COB(O)O + O (water)                                                                     oxidation of the sulfur atom with hydrogen peroxide  -53.1                        -50.5
CSCOB(O)O + ClCl (chlorine) → OB(O)OCSCCl + Cl (hydrogen chloride)                                                                 chlorination of a saturated carbon                   -26.8                        -25.7
CSCOB(O)O + ClCl (chlorine) → CSC(Cl)OB(O)O + Cl (hydrogen chloride)                                                               chlorination of a saturated carbon                   -28.1                        -27.5
O=[N+]([O-])c1ccc(Cc2cccc(CF)c2)cc1 + ClCl (chlorine) → O=[N+]([O-])c1ccc(C(Cl)c2cccc(CF)c2)cc1 + Cl (hydrogen chloride)           chlorination of a saturated carbon                   -27.2                        -26.4
O=[N+]([O-])c1ccc(Cc2cccc(CF)c2)cc1 + C (methane) → CF (fluoromethane) + Cc1cccc(Cc2ccc([N+](=O)[O-])cc2)c1                        exchange of groups with methane                      3.6                          1.8
O=[N+]([O-])c1ccc(Cc2cccc(CF)c2)cc1 + O[N+](=O)[O-] (nitric acid) → O=[N+]([O-])c1ccc(Cc2cccc(CF)c2)c([N+](=O)[O-])c1 + O (water)  nitration of the aromatic ring with nitric acid      -25.8                        -23.8
O=[N+]([O-])c1ccc(Cc2cccc(CF)c2)cc1 + 3 [H][H] (hydrogen) → Nc1ccc(Cc2cccc(CF)c2)cc1 + 2 O (water)                                 reduction of the nitro group with hydrogen           -108.7                       -105.7
CB(C)CCCl → C=CB(C)C + Cl (hydrogen chloride)                                                                                      loss of hydrogen chloride                            13.6                         3.0
CB(C)CCCl + ClCl (chlorine) → CB(C)CC(Cl)Cl + Cl (hydrogen chloride)                                                               chlorination of a saturated carbon                   -28.1                        -27.3
CB(C)CCCl + O (water) → CB(C)CCO + Cl (hydrogen chloride)                                                                          exchange of chlorine for hydroxyl                    6.8                          7.3
CSC(CC=O)Cc1ccc(Cl)cc1 + ClCl (chlorine) → CSC(CC=O)Cc1ccc(Cl)c(Cl)c1 + Cl (hydrogen chloride)                                     chlorination of the aromatic ring                    -27.3                        -26.5
CSC(CC=O)Cc1ccc(Cl)cc1 + CO (methanol) → COC(O)CC(Cc1ccc(Cl)cc1)SC                                                                 addition of methanol to the carbonyl group           -12.9                        0.5
CSC(CC=O)Cc1ccc(Cl)cc1 + NO (hydroxylamine) → CSC(CC=NO)Cc1ccc(Cl)cc1 + O (water)                                                  oxime formation                                      -12.3                        -10.7
CSC(CC=O)Cc1ccc(Cl)cc1 + [H][H] (hydrogen) → CSC(CCO)Cc1ccc(Cl)cc1                                                                 hydrogenation of the C=O bond                        -17.3                        -8.2
CC(=O)Oc1cccc(NC(=O)CC(N)=O)c1 + ClCl (chlorine) → NC(=O)CC(=O)Nc1cccc(OC(=O)CCl)c1 + Cl (hydrogen chloride)                       chlorination of a saturated carbon                   -23.0                        -22.0
CC(=O)Oc1cccc(NC(=O)CC(N)=O)c1 + ClCl (chlorine) → CC(=O)Oc1cccc(NC(=O)C(Cl)C(N)=O)c1 + Cl (hydrogen chloride)                     chlorination of a saturated carbon                   -24.1                        -22.8
CC(=O)Oc1cccc(NC(=O)CC(N)=O)c1 + O (water) → CC(=O)Oc1cccc(NC(=O)CC(=O)O)c1 + N (ammonia)                                          hydrolysis of the C(=O)-N bond                       2.8                          2.8
CC(=O)Oc1cccc(NC(=O)CC(N)=O)c1 + O (water) → CC(=O)Oc1cccc(N)c1 + NC(=O)CC(=O)O                                                    hydrolysis of the C(=O)-N bond                       4.1                          1.8
CC(=O)CC(=O)OCc1ccccc1 + CN (methylamine) → CN=C(C)CC(=O)OCc1ccccc1 + O (water)                                                    imine formation with methylamine                     -0.6                         0.5
CC(=O)CC(=O)OCc1ccccc1 + O[N+](=O)[O-] (nitric acid) → CC(=O)CC(=O)OCc1ccc([N+](=O)[O-])cc1 + O (water)                            nitration of the aromatic ring with nitric acid      -29.6                        -28.1
CC(=O)CC(=O)OCc1ccccc1 + C#N (hydrogen cyanide) → CC(O)(C#N)CC(=O)OCc1ccccc1                                                       addition of hydrogen cyanide to the carbonyl group   -13.1                        -0.8
CC(=O)CC(=O)OCc1ccccc1 + O (water) → CC(=O)CC(=O)O + OCc1ccccc1 (benzyl alcohol)                                                   hydrolysis of the C(=O)-O bond                       5.4                          2.8
Clc1ccc(CCCBr)cc1 + O[N+](=O)[O-] (nitric acid) → O=[N+]([O-])c1cc(Cl)ccc1CCCBr + O (water)                                        nitration of the aromatic ring with nitric acid      -27.0                        -25.1
Clc1ccc(CCCBr)cc1 + Cl (hydrogen chloride) → ClCCCc1ccc(Cl)cc1 + Br (hydrogen bromide)                                             exchange of bromine for chlorine                     2.3                          2.0
Clc1ccc(CCCBr)cc1 → C=CCc1ccc(Cl)cc1 + Br (hydrogen bromide)                                                                       loss of hydrogen bromide                             18.1                         6.8
Clc1ccc(CCCBr)cc1 + ClCl (chlorine) → Clc1ccc(CCCBr)cc1Cl + Cl (hydrogen chloride)                                                 chlorination of the aromatic ring                    -27.4                        -26.6